Bond dissociation enthalpy by substituent (calculated, isolated molecules, 298.15 K, ±0.03 eV):

| substituent | molecule | product | bond dissociation enthalpy (eV) |
| --- | --- | --- | --- |
| cyclopropyl | O=CCC(=O)Nc1cccc(C2CC2)c1 | [CH2]C=O + O=[C]Nc1cccc(C2CC2)c1 | 3.486 |
| dimethylamino | CN(C)c1cccc(NC(=O)CC=O)c1 | CN(C)c1cccc(N[C]=O)c1 + [CH2]C=O | 3.490 |
| aminomethyl | NCc1cccc(NC(=O)CC=O)c1 | NCc1cccc(N[C]=O)c1 + [CH2]C=O | 3.492 |
| amino | Nc1cccc(NC(=O)CC=O)c1 | Nc1cccc(N[C]=O)c1 + [CH2]C=O | 3.498 |
| methyl | Cc1cccc(NC(=O)CC=O)c1 | Cc1cccc(N[C]=O)c1 + [CH2]C=O | 3.502 |
| ethyl | CCc1cccc(NC(=O)CC=O)c1 | CCc1cccc(N[C]=O)c1 + [CH2]C=O | 3.502 |
| tert-butyl | CC(C)(C)c1cccc(NC(=O)CC=O)c1 | CC(C)(C)c1cccc(N[C]=O)c1 + [CH2]C=O | 3.502 |
| isopropyl | CC(C)c1cccc(NC(=O)CC=O)c1 | CC(C)c1cccc(N[C]=O)c1 + [CH2]C=O | 3.503 |
| hydroxymethyl | O=CCC(=O)Nc1cccc(CO)c1 | [CH2]C=O + O=[C]Nc1cccc(CO)c1 | 3.506 |
| H | O=CCC(=O)Nc1ccccc1 | [CH2]C=O + O=[C]Nc1ccccc1 | 3.507 |
| acetamido | CC(=O)Nc1cccc(NC(=O)CC=O)c1 | CC(=O)Nc1cccc(N[C]=O)c1 + [CH2]C=O | 3.508 |
| methoxy | COc1cccc(NC(=O)CC=O)c1 | COc1cccc(N[C]=O)c1 + [CH2]C=O | 3.508 |
| phenyl | O=CCC(=O)Nc1cccc(-c2ccccc2)c1 | [CH2]C=O + O=[C]Nc1cccc(-c2ccccc2)c1 | 3.511 |
| vinyl | C=Cc1cccc(NC(=O)CC=O)c1 | C=Cc1cccc(N[C]=O)c1 + [CH2]C=O | 3.512 |
| methylthio | CSc1cccc(NC(=O)CC=O)c1 | CSc1cccc(N[C]=O)c1 + [CH2]C=O | 3.512 |
| methoxycarbonyl | COC(=O)c1cccc(NC(=O)CC=O)c1 | COC(=O)c1cccc(N[C]=O)c1 + [CH2]C=O | 3.513 |
| carboxy | O=CCC(=O)Nc1cccc(C(=O)O)c1 | [CH2]C=O + O=[C]Nc1cccc(C(=O)O)c1 | 3.518 |
| hydroxy | O=CCC(=O)Nc1cccc(O)c1 | [CH2]C=O + O=[C]Nc1cccc(O)c1 | 3.518 |
| ethynyl | C#Cc1cccc(NC(=O)CC=O)c1 | C#Cc1cccc(N[C]=O)c1 + [CH2]C=O | 3.518 |
| acetyl | CC(=O)c1cccc(NC(=O)CC=O)c1 | CC(=O)c1cccc(N[C]=O)c1 + [CH2]C=O | 3.520 |
| acetoxy | CC(=O)Oc1cccc(NC(=O)CC=O)c1 | CC(=O)Oc1cccc(N[C]=O)c1 + [CH2]C=O | 3.520 |
| formyl | O=CCC(=O)Nc1cccc(C=O)c1 | [CH2]C=O + O=[C]Nc1cccc(C=O)c1 | 3.522 |
| mercapto | O=CCC(=O)Nc1cccc(S)c1 | [CH2]C=O + O=[C]Nc1cccc(S)c1 | 3.523 |
| bromo | O=CCC(=O)Nc1cccc(Br)c1 | [CH2]C=O + O=[C]Nc1cccc(Br)c1 | 3.525 |
| chloro | O=CCC(=O)Nc1cccc(Cl)c1 | [CH2]C=O + O=[C]Nc1cccc(Cl)c1 | 3.527 |
| fluoro | O=CCC(=O)Nc1cccc(F)c1 | [CH2]C=O + O=[C]Nc1cccc(F)c1 | 3.529 |
| carbamoyl | NC(=O)c1cccc(NC(=O)CC=O)c1 | NC(=O)c1cccc(N[C]=O)c1 + [CH2]C=O | 3.533 |
| methylsulfonyl | CS(=O)(=O)c1cccc(NC(=O)CC=O)c1 | CS(=O)(=O)c1cccc(N[C]=O)c1 + [CH2]C=O | 3.535 |
| trifluoromethyl | O=CCC(=O)Nc1cccc(C(F)(F)F)c1 | [CH2]C=O + O=[C]Nc1cccc(C(F)(F)F)c1 | 3.535 |
| nitro | O=CCC(=O)Nc1cccc([N+](=O)[O-])c1 | [CH2]C=O + O=[C]Nc1cccc([N+](=O)[O-])c1 | 3.547 |
| cyano | N#Cc1cccc(NC(=O)CC=O)c1 | N#Cc1cccc(N[C]=O)c1 + [CH2]C=O | 3.547 |

| substituent | molecule | product | bond dissociation enthalpy (eV) |
| --- | --- | --- | --- |
| chloro | CC(=O)OCS(=O)(=O)NCCl | CC(=O)O[CH]S(=O)(=O)NCCl + [H] | 4.187 |
| bromo | CC(=O)OCS(=O)(=O)NCBr | CC(=O)O[CH]S(=O)(=O)NCBr + [H] | 4.230 |
| carboxy | CC(=O)OCS(=O)(=O)NCC(=O)O | CC(=O)O[CH]S(=O)(=O)NCC(=O)O + [H] | 4.240 |
| nitro | CC(=O)OCS(=O)(=O)NC[N+](=O)[O-] | CC(=O)O[CH]S(=O)(=O)NC[N+](=O)[O-] + [H] | 4.253 |
| mercapto | CC(=O)OCS(=O)(=O)NCS | CC(=O)O[CH]S(=O)(=O)NCS + [H] | 4.268 |
| acetamido | CC(=O)NCNS(=O)(=O)COC(C)=O | CC(=O)NCNS(=O)(=O)[CH]OC(C)=O + [H] | 4.275 |
| cyano | CC(=O)OCS(=O)(=O)NCC#N | CC(=O)O[CH]S(=O)(=O)NCC#N + [H] | 4.277 |
| acetoxy | CC(=O)OCNS(=O)(=O)COC(C)=O | CC(=O)O[CH]S(=O)(=O)NCOC(C)=O + [H] | 4.294 |
| H | CNS(=O)(=O)COC(C)=O | CNS(=O)(=O)[CH]OC(C)=O + [H] | 4.297 |
| trifluoromethyl | CC(=O)OCS(=O)(=O)NCC(F)(F)F | CC(=O)O[CH]S(=O)(=O)NCC(F)(F)F + [H] | 4.297 |
| phenyl | CC(=O)OCS(=O)(=O)NCc1ccccc1 | CC(=O)O[CH]S(=O)(=O)NCc1ccccc1 + [H] | 4.297 |
| aminomethyl | CC(=O)OCS(=O)(=O)NCCN | CC(=O)O[CH]S(=O)(=O)NCCN + [H] | 4.298 |
| methyl | CCNS(=O)(=O)COC(C)=O | CCNS(=O)(=O)[CH]OC(C)=O + [H] | 4.303 |
| methylthio | CSCNS(=O)(=O)COC(C)=O | CSCNS(=O)(=O)[CH]OC(C)=O + [H] | 4.303 |
| hydroxymethyl | CC(=O)OCS(=O)(=O)NCCO | CC(=O)O[CH]S(=O)(=O)NCCO + [H] | 4.304 |
| carbamoyl | CC(=O)OCS(=O)(=O)NCC(N)=O | CC(=O)O[CH]S(=O)(=O)NCC(N)=O + [H] | 4.304 |
| isopropyl | CC(=O)OCS(=O)(=O)NCC(C)C | CC(=O)O[CH]S(=O)(=O)NCC(C)C + [H] | 4.305 |
| ethyl | CCCNS(=O)(=O)COC(C)=O | CCCNS(=O)(=O)[CH]OC(C)=O + [H] | 4.306 |
| methylsulfonyl | CC(=O)OCS(=O)(=O)NCS(C)(=O)=O | CC(=O)O[CH]S(=O)(=O)NCS(C)(=O)=O + [H] | 4.306 |
| tert-butyl | CC(=O)OCS(=O)(=O)NCC(C)(C)C | CC(=O)O[CH]S(=O)(=O)NCC(C)(C)C + [H] | 4.308 |
| vinyl | C=CCNS(=O)(=O)COC(C)=O | C=CCNS(=O)(=O)[CH]OC(C)=O + [H] | 4.309 |
| cyclopropyl | CC(=O)OCS(=O)(=O)NCC1CC1 | CC(=O)O[CH]S(=O)(=O)NCC1CC1 + [H] | 4.317 |
| ethynyl | C#CCNS(=O)(=O)COC(C)=O | C#CCNS(=O)(=O)[CH]OC(C)=O + [H] | 4.322 |
| benzyl | CC(=O)OCS(=O)(=O)NCCc1ccccc1 | CC(=O)O[CH]S(=O)(=O)NCCc1ccccc1 + [H] | 4.324 |
| formyl | CC(=O)OCS(=O)(=O)NCC=O | CC(=O)O[CH]S(=O)(=O)NCC=O + [H] | 4.324 |
| acetyl | CC(=O)CNS(=O)(=O)COC(C)=O | CC(=O)CNS(=O)(=O)[CH]OC(C)=O + [H] | 4.332 |
| fluoro | CC(=O)OCS(=O)(=O)NCF | CC(=O)O[CH]S(=O)(=O)NCF + [H] | 4.334 |
| dimethylamino | CC(=O)OCS(=O)(=O)NCN(C)C | CC(=O)O[CH]S(=O)(=O)NCN(C)C + [H] | 4.340 |
| hydroxy | CC(=O)OCS(=O)(=O)NCO | CC(=O)O[CH]S(=O)(=O)NCO + [H] | 4.343 |
| amino | CC(=O)OCS(=O)(=O)NCN | CC(=O)O[CH]S(=O)(=O)NCN + [H] | 4.356 |
| methoxy | COCNS(=O)(=O)COC(C)=O | COCNS(=O)(=O)[CH]OC(C)=O + [H] | 4.356 |
| methoxycarbonyl | COC(=O)CNS(=O)(=O)COC(C)=O | COC(=O)CNS(=O)(=O)[CH]OC(C)=O + [H] | 4.399 |